Calculated isomers (isolated molecules, 298.15 K)

C7H11NO2 (±0.009 eV)

isomer: ΔH relative to the lowest isomer listed (eV)
NC(=O)[C@@H]1CCC[C@H]1C=O: 0.000
NC(=O)[C@@H]1CCC[C@@H]1C=O: 0.132

C11H25BN2O8S2 (±0.015 eV)

COC[C@@H](C)ON[C@@H]1[C@H](O)S[C@@H](S(C)(=O)=O)N[C@@]1(B(O)O)[C@@H](C)O: 0.000
COC[C@@H](C)ON[C@@H]1[C@@H](O)S[C@H](S(C)(=O)=O)N[C@]1(B(O)O)[C@@H](C)O: 0.213
COC[C@@H](C)ON[C@@H]1[C@@H](O)S[C@H](S(C)(=O)=O)N[C@@]1(B(O)O)[C@@H](C)O: 0.328
COC[C@@H](C)ON[C@@H]1[C@H](O)S[C@@H](S(C)(=O)=O)N[C@@]1(B(O)O)[C@H](C)O: 0.438

C9H13O2P (±0.02 eV)

COc1ccc(C[P@@H]CO)cc1: 0.000
CC#CCOC(=O)/C=C/P(C)C: 1.100

C6H10BrNO2 (±0.02 eV)

O=C(O)[C@@H]1CCC[C@@H](Br)N1: 0.000
CC(=O)C[C@@H](Br)CC(N)=O: 0.100
COC(=O)N1CC[C@@H](Br)C1: 0.506
CC(=O)NCC[C@@H](Br)C=O: 0.634
CC(=O)OCN(C)/C=C/Br: 1.469
CO/C(CBr)=N/CC(C)=O: 1.590
CC(=O)ON1CC[C@@H](Br)C1: 2.166
CC(=O)[C@@H]1CN(Br)CCO1: 2.296